Bond dissociation enthalpy by substituent (computed, isolated molecules, 298.15 K, machine-learned potential, ±3 kJ/mol):

| substituent | molecule | product | bond dissociation enthalpy (kJ/mol) |
| --- | --- | --- | --- |
| acetyl | CC(=O)C1CCN(Br)C(=O)C1 | CC(=O)C1C[CH]N(Br)C(=O)C1 + [H] | 388 |
| isopropyl | CC(C)C1CCN(Br)C(=O)C1 | CC(C)C1C[CH]N(Br)C(=O)C1 + [H] | 388 |
| mercapto | O=C1CC(S)CCN1Br | O=C1CC(S)C[CH]N1Br + [H] | 388 |
| dimethylamino | CN(C)C1CCN(Br)C(=O)C1 | CN(C)C1C[CH]N(Br)C(=O)C1 + [H] | 388 |
| methylthio | CSC1CCN(Br)C(=O)C1 | CSC1C[CH]N(Br)C(=O)C1 + [H] | 388 |
| methoxycarbonyl | COC(=O)C1CCN(Br)C(=O)C1 | COC(=O)C1C[CH]N(Br)C(=O)C1 + [H] | 388 |
| ethynyl | C#CC1CCN(Br)C(=O)C1 | C#CC1C[CH]N(Br)C(=O)C1 + [H] | 389 |
| trifluoromethyl | O=C1CC(C(F)(F)F)CCN1Br | O=C1CC(C(F)(F)F)C[CH]N1Br + [H] | 389 |
| nitro | O=C1CC([N+](=O)[O-])CCN1Br | O=C1CC([N+](=O)[O-])C[CH]N1Br + [H] | 389 |
| bromo | O=C1CC(Br)CCN1Br | O=C1CC(Br)C[CH]N1Br + [H] | 390 |
| fluoro | O=C1CC(F)CCN1Br | O=C1CC(F)C[CH]N1Br + [H] | 392 |
| acetoxy | CC(=O)OC1CCN(Br)C(=O)C1 | CC(=O)OC1C[CH]N(Br)C(=O)C1 + [H] | 392 |

| substituent | molecule | product | bond dissociation enthalpy (kJ/mol) |
| --- | --- | --- | --- |
| aminomethyl | C#Cc1cccc(C(=O)OCCN)c1 | C#Cc1[c]ccc(C(=O)OCCN)c1 + [H] | 477 |
| phenyl | C#Cc1cccc(C(=O)OCc2ccccc2)c1 | C#Cc1[c]ccc(C(=O)OCc2ccccc2)c1 + [H] | 477 |
| dimethylamino | C#Cc1cccc(C(=O)OCN(C)C)c1 | C#Cc1[c]ccc(C(=O)OCN(C)C)c1 + [H] | 477 |
| isopropyl | C#Cc1cccc(C(=O)OCC(C)C)c1 | C#Cc1[c]ccc(C(=O)OCC(C)C)c1 + [H] | 477 |
| vinyl | C#Cc1cccc(C(=O)OCC=C)c1 | C#Cc1[c]ccc(C(=O)OCC=C)c1 + [H] | 477 |
| methoxycarbonyl | C#Cc1cccc(C(=O)OCC(=O)OC)c1 | C#Cc1[c]ccc(C(=O)OCC(=O)OC)c1 + [H] | 477 |
| acetyl | C#Cc1cccc(C(=O)OCC(C)=O)c1 | C#Cc1[c]ccc(C(=O)OCC(C)=O)c1 + [H] | 477 |
| methoxy | C#Cc1cccc(C(=O)OCOC)c1 | C#Cc1[c]ccc(C(=O)OCOC)c1 + [H] | 477 |
| acetoxy | C#Cc1cccc(C(=O)OCOC(C)=O)c1 | C#Cc1[c]ccc(C(=O)OCOC(C)=O)c1 + [H] | 477 |
| mercapto | C#Cc1cccc(C(=O)OCS)c1 | C#Cc1[c]ccc(C(=O)OCS)c1 + [H] | 478 |
| hydroxymethyl | C#Cc1cccc(C(=O)OCCO)c1 | C#Cc1[c]ccc(C(=O)OCCO)c1 + [H] | 478 |
| carbamoyl | C#Cc1cccc(C(=O)OCC(N)=O)c1 | C#Cc1[c]ccc(C(=O)OCC(N)=O)c1 + [H] | 478 |

| substituent | molecule | product | bond dissociation enthalpy (kJ/mol) |
| --- | --- | --- | --- |
| tert-butyl | CC(C)(C)c1ccc2ccc(N)cc2n1 | CC(C)(C)c1c[c]c2ccc(N)cc2n1 + [H] | 468 |
| ethyl | CCc1ccc2ccc(N)cc2n1 | CCc1c[c]c2ccc(N)cc2n1 + [H] | 469 |
| methyl | Cc1ccc2ccc(N)cc2n1 | Cc1c[c]c2ccc(N)cc2n1 + [H] | 469 |
| cyclopropyl | Nc1ccc2ccc(C3CC3)nc2c1 | Nc1ccc2[c]cc(C3CC3)nc2c1 + [H] | 469 |
| H | Nc1ccc2cccnc2c1 | Nc1ccc2[c]ccnc2c1 + [H] | 469 |
| vinyl | C=Cc1ccc2ccc(N)cc2n1 | C=Cc1c[c]c2ccc(N)cc2n1 + [H] | 469 |
| methoxycarbonyl | COC(=O)c1ccc2ccc(N)cc2n1 | COC(=O)c1c[c]c2ccc(N)cc2n1 + [H] | 471 |
| ethynyl | C#Cc1ccc2ccc(N)cc2n1 | C#Cc1c[c]c2ccc(N)cc2n1 + [H] | 471 |
| methoxy | COc1ccc2ccc(N)cc2n1 | COc1c[c]c2ccc(N)cc2n1 + [H] | 471 |
| trifluoromethyl | Nc1ccc2ccc(C(F)(F)F)nc2c1 | Nc1ccc2[c]cc(C(F)(F)F)nc2c1 + [H] | 472 |
| acetoxy | CC(=O)Oc1ccc2ccc(N)cc2n1 | CC(=O)Oc1c[c]c2ccc(N)cc2n1 + [H] | 472 |
| cyano | N#Cc1ccc2ccc(N)cc2n1 | N#Cc1c[c]c2ccc(N)cc2n1 + [H] | 472 |